**Computed proton affinities (isolated molecules, 298.15 K, ±2 kJ/mol)**

**C#CC1CCCC(N(C)C)C1**

ion formed: atom; proton affinity (kJ/mol)
C#CC1CCCC([NH+](C)C)C1: N; 973.9

**CS(=O)(=O)c1ccon1**

CS(=O)(=O)c1cco[nH+]1: N; 816.6
CS(=O)(=[OH+])c1ccon1: O; 786.7

**COc1cccc(OCC(C)=O)c1**

COc1cccc([OH+]CC(C)=O)c1: O; 832.4
C[OH+]c1cccc(OCC(C)=O)c1: O; 790.5

**CC(=N)c1ccncc1**

CC(=N)c1cc[nH+]cc1: N; 942.7
CC(=[NH2+])c1ccncc1: N; 922.8

**C#CNC(c1nnoc1C(O)(F)F)S(C)(=O)=O**

C#C[NH2+]C(c1nnoc1C(O)(F)F)S(C)(=O)=O: N; 803.7
C#CNC(c1nnoc1C(O)(F)F)S(C)(=O)=[OH+]: O; 801.0
C#CNC(c1[nH+]noc1C(O)(F)F)S(C)(=O)=O: N; 799.9
C#CNC(c1n[nH+]oc1C(O)(F)F)S(C)(=O)=O: N; 763.7

**C=NCCCO**

C=[NH+]CCCO: N; 946.6

**CCc1ccc2nc(N(C)C)[nH]c2c1**

CCc1ccc2[nH+]c(N(C)C)[nH]c2c1: N; 1002.6
CCc1ccc2nc([NH+](C)C)[nH]c2c1: N; 902.1